A relaxed molecule: calculated positions (Å); atoms in no particular order

atom x y z
O1 -0.96 -1.34 2.08
C2 0.47 0.78 -0.74
H3 -1.98 1.27 -2.71
C4 1.00 -1.20 0.65
S5 -1.12 3.00 -0.89
H6 0.40 -2.42 3.53
H7 0.28 2.02 -2.47
C8 0.21 -1.57 1.89
H9 -0.70 -0.95 -0.74
O10 0.98 -2.22 2.78
H11 -1.65 2.29 0.12
H12 1.86 -0.63 0.97
H13 1.33 1.30 -0.35
C14 -0.36 1.56 -1.71
H15 1.38 -2.13 0.24
C16 0.17 -0.46 -0.34
O17 -1.31 0.71 -2.31

Bonds of each atom but hydrogen, with their lengths:
O1: C8 1.21
C2: H13 1.08, C14 1.50, C16 1.34
C4: C8 1.52, H12 1.08, H15 1.09, C16 1.49
S5: H11 1.34, C14 1.82
C8: O1 1.21, C4 1.52, O10 1.34
O10: H6 0.97, C8 1.34
C14: C2 1.50, S5 1.82, H7 1.09, O17 1.41
C16: C2 1.34, C4 1.49, H9 1.08
O17: H3 0.96, C14 1.41

Double bonds: O1=C8, C2=C16

C14 [C@@H]: H7, O17, S5 clockwise seen from C2
C16=C2 E: C4 and C14 on opposite sides

SMILES: O=C(O)C/C=C/[C@@H](O)S

Atoms in the order of the SMILES: O1, C8, O10, C4, C16, C2, C14, O17, S5